Computed geometry and vibrations of C=C(C)[C@@H]1CC[C@@H](N(C)C)CC1, C11H21N (gas phase, Å, at the energy minimum):

Harmonic vibrations (cm^-1): 25, 60, 74, 138, 186, 191, 222, 235, 254, 259, 263, 302, 351, 396, 423, 464, 477, 490, 524, 546, 586, 732, 783, 802, 846, 887, 911, 912, 919, 980, 982, 1016, 1030, 1058, 1066, 1069, 1081, 1090, 1113, 1119, 1137, 1163, 1190, 1217, 1244, 1268, 1289, 1315, 1323, 1324, 1327, 1334, 1367, 1375, 1384, 1390, 1417, 1418, 1444, 1457, 1472, 1487, 1489, 1490, 1495, 1498, 1503, 1505, 1508, 1514, 1525, 1697, 2947, 2954, 3001, 3006, 3020, 3025, 3025, 3031, 3036, 3068, 3070, 3075, 3076, 3079, 3089, 3097, 3116, 3126, 3129, 3139, 3226
Zero-point energy: 191.2 kcal/mol
Entropy at 298.15 K (vibrations below 60 cm^-1 counted as 60): 470.7 J/(mol K)
Rotational constants (GHz): 2.263, 0.435, 0.427

33
C=C(C)[C@@H]1CC[C@@H](N(C)C)CC1
H 1.5329 -0.9616 -0.5571
H 3.4110 3.0175 -1.1941
C -1.0581 -1.0907 0.4037
C 3.3306 0.8889 0.2969
C 2.5028 2.4277 -1.3142
H 3.1184 0.3590 1.2225
H -3.5866 -3.4218 0.8813
H 1.2026 0.0111 -1.9838
H -3.7111 0.0035 0.4119
N 2.2134 1.7408 -0.0701
H -0.5916 -1.6734 -1.6234
H 4.2085 1.5126 0.4616
H -3.4055 -0.6518 -1.1867
H 1.6858 3.1050 -1.5591
H -1.2235 -0.0401 -1.4751
H 2.6576 1.7475 -2.1653
H -1.7834 -3.5349 1.2730
C -0.5575 -0.7721 -1.0083
C 0.9181 1.0562 -0.1036
C -2.4266 -1.7236 0.4034
H 0.4554 1.6583 1.8990
H 0.2197 1.7826 -0.5352
C -2.6090 -2.9587 0.8776
H 1.0823 0.0193 1.7808
C 0.8592 -0.2057 -0.9704
C -0.9947 0.1734 1.2667
H -4.5008 -1.4932 -0.0882
H -1.3395 -0.0537 2.2771
H -0.3653 -1.8194 0.8388
H 3.5849 0.1494 -0.4764
H -1.6746 0.9269 0.8580
C -3.5749 -0.9247 -0.1443
C 0.4192 0.7459 1.3031